Conformers, computed (isolated molecules, atoms numbered as in the SMILES, hydrogens last, machine-learned potential, ±0.4 kJ/mol)

**O=C(Cc1ccco1)OC[C@H]1CO1**

| conformer | shape | relative energy (kJ/mol) |
| --- | --- | --- |
| 1 | O1-C2-C3-C4 105°; C2-C3-C4-C5 27°; O1-C2-O9-C10 -5°; C2-O9-C10-C11 -77°; O9-C10-C11-C12 -140° | 0.0 |
| 2 | O1-C2-C3-C4 -124°; C2-C3-C4-C5 -118°; O1-C2-O9-C10 2°; C2-O9-C10-C11 -79°; O9-C10-C11-C12 -147° | 1.2 |
| 3 | O1-C2-C3-C4 137°; C2-C3-C4-C5 115°; O1-C2-O9-C10 0°; C2-O9-C10-C11 -180°; O9-C10-C11-C12 -151° | 1.2 |
| 4 | O1-C2-C3-C4 88°; C2-C3-C4-C5 -103°; O1-C2-O9-C10 -6°; C2-O9-C10-C11 -85°; O9-C10-C11-C12 99° | 1.5 |
| 5 | O1-C2-C3-C4 -124°; C2-C3-C4-C5 -119°; O1-C2-O9-C10 1°; C2-O9-C10-C11 -85°; O9-C10-C11-C12 101° | 1.9 |

**O=C(Cc1ccco1)OCCO**

| conformer | shape | relative energy (kJ/mol) |
| --- | --- | --- |
| 1 | O1-C2-C3-C4 137°; C2-C3-C4-C5 128°; O1-C2-O9-C10 -8°; C2-O9-C10-C11 -82°; O9-C10-C11-O12 -58° | 0.0 |
| 2 | O1-C2-C3-C4 99°; C2-C3-C4-C5 -113°; O1-C2-O9-C10 -11°; C2-O9-C10-C11 -147°; O9-C10-C11-O12 60° | 0.1 |
| 3 | O1-C2-C3-C4 152°; C2-C3-C4-C5 115°; O1-C2-O9-C10 0°; C2-O9-C10-C11 -176°; O9-C10-C11-O12 -61° | 2.1 |
| 4 | O1-C2-C3-C4 -20°; C2-C3-C4-C5 108°; O1-C2-O9-C10 -5°; C2-O9-C10-C11 71°; O9-C10-C11-O12 -95°; hydrogen bond O12-H···O1 1.93 Å | 2.3 |
| 5 | O1-C2-C3-C4 91°; C2-C3-C4-C5 -56°; O1-C2-O9-C10 0°; C2-O9-C10-C11 -70°; O9-C10-C11-O12 96°; hydrogen bond O12-H···O1 1.94 Å | 5.3 |

**O=C(Cc1ccco1)OCOC(F)(F)F**

| conformer | shape | relative energy (kJ/mol) |
| --- | --- | --- |
| 1 | O1-C2-C3-C4 -134°; C2-C3-C4-C5 -121°; O1-C2-O9-C10 6°; C2-O9-C10-O11 80°; O9-C10-O11-C12 83° | 0.0 |
| 2 | O1-C2-C3-C4 -139°; C2-C3-C4-C5 -117°; O1-C2-O9-C10 -2°; C2-O9-C10-O11 -83°; O9-C10-O11-C12 -86° | 0.1 |
| 3 | O1-C2-C3-C4 -127°; C2-C3-C4-C5 -118°; O1-C2-O9-C10 -1°; C2-O9-C10-O11 -81°; O9-C10-O11-C12 -85° | 0.2 |
| 4 | O1-C2-C3-C4 116°; C2-C3-C4-C5 -86°; O1-C2-O9-C10 -8°; C2-O9-C10-O11 -79°; O9-C10-O11-C12 -82° | 0.8 |
| 5 | O1-C2-C3-C4 -126°; C2-C3-C4-C5 -118°; O1-C2-O9-C10 1°; C2-O9-C10-O11 -178°; O9-C10-O11-C12 91° | 5.7 |

**O=C(Cc1ccco1)OCc1cccs1**

| conformer | shape | relative energy (kJ/mol) |
| --- | --- | --- |
| 1 | O1-C2-C3-C4 98°; C2-C3-C4-C5 -5°; O1-C2-O9-C10 -9°; C2-O9-C10-C11 -79°; O9-C10-C11-C12 95° | 0.0 |
| 2 | O1-C2-C3-C4 25°; C2-C3-C4-C5 -110°; O1-C2-O9-C10 4°; C2-O9-C10-C11 83°; O9-C10-C11-C12 -91° | 1.9 |
| 3 | O1-C2-C3-C4 14°; C2-C3-C4-C5 -106°; O1-C2-O9-C10 -3°; C2-O9-C10-C11 -82°; O9-C10-C11-C12 96° | 2.3 |
| 4 | O1-C2-C3-C4 -5°; C2-C3-C4-C5 -104°; O1-C2-O9-C10 -3°; C2-O9-C10-C11 -83°; O9-C10-C11-C12 91° | 2.4 |
| 5 | O1-C2-C3-C4 -108°; C2-C3-C4-C5 -60°; O1-C2-O9-C10 4°; C2-O9-C10-C11 174°; O9-C10-C11-C12 114° | 7.0 |

**O=C(Cc1ccco1)OCc1ccncc1**

| conformer | shape | relative energy (kJ/mol) |
| --- | --- | --- |
| 1 | O1-C2-C3-C4 -149°; C2-C3-C4-C5 -114°; O1-C2-O9-C10 3°; C2-O9-C10-C11 168°; O9-C10-C11-C12 -15° | 0.0 |
| 2 | O1-C2-C3-C4 119°; C2-C3-C4-C5 124°; O1-C2-O9-C10 -10°; C2-O9-C10-C11 -78°; O9-C10-C11-C12 115° | 0.4 |
| 3 | O1-C2-C3-C4 93°; C2-C3-C4-C5 -26°; O1-C2-O9-C10 -9°; C2-O9-C10-C11 -75°; O9-C10-C11-C12 -58° | 0.9 |
| 4 | O1-C2-C3-C4 101°; C2-C3-C4-C5 -53°; O1-C2-O9-C10 -14°; C2-O9-C10-C11 -76°; O9-C10-C11-C12 -68° | 1.9 |
| 5 | O1-C2-C3-C4 -138°; C2-C3-C4-C5 -116°; O1-C2-O9-C10 -1°; C2-O9-C10-C11 -83°; O9-C10-C11-C12 -78° | 1.9 |

**O=C(Cc1cccs1)OCCCl**

| conformer | shape | relative energy (kJ/mol) |
| --- | --- | --- |
| 1 | O1-C2-C3-C4 -91°; C2-C3-C4-C5 -76°; O1-C2-O9-C10 5°; C2-O9-C10-C11 79°; O9-C10-C11-Cl12 64° | 0.0 |
| 2 | O1-C2-C3-C4 97°; C2-C3-C4-C5 -80°; O1-C2-O9-C10 -3°; C2-O9-C10-C11 -81°; O9-C10-C11-Cl12 -177° | 0.2 |
| 3 | O1-C2-C3-C4 103°; C2-C3-C4-C5 106°; O1-C2-O9-C10 -8°; C2-O9-C10-C11 -75°; O9-C10-C11-Cl12 -60° | 0.4 |
| 4 | O1-C2-C3-C4 -100°; C2-C3-C4-C5 -105°; O1-C2-O9-C10 2°; C2-O9-C10-C11 -79°; O9-C10-C11-Cl12 -63° | 1.6 |
| 5 | O1-C2-C3-C4 101°; C2-C3-C4-C5 -89°; O1-C2-O9-C10 -4°; C2-O9-C10-C11 82°; O9-C10-C11-Cl12 175° | 1.7 |